**Computed enthalpies of isomers of C6H9NO4 (isolated molecules, 298.15 K, machine-learned potential, ±0.2 kcal/mol)**

isomer: relative enthalpy (kcal/mol)
COC(=O)/C=C/[C@H](O)C(N)=O: 3.3
COC(=O)/C=C\[C@H](O)C(N)=O: 0.0